Conformers of NC(N)CC1CCC1 (calculated, isolated molecules, atoms numbered as in the SMILES, hydrogens last, ±0.1 kcal/mol):

conformer: shape, ΔE (kcal/mol)
1: H9-N1-C2-N3 -55°; N1-C2-N3-H12 57°; N1-C2-C4-C5 -170°; C2-C4-C5-C6 68°, 0.00
2: H9-N1-C2-N3 58°; N1-C2-N3-H12 64°; N1-C2-C4-C5 177°; C2-C4-C5-C6 -66°, 0.17
3: H9-N1-C2-N3 -60°; N1-C2-N3-H12 -56°; N1-C2-C4-C5 -64°; C2-C4-C5-C6 -75°, 1.02
4: H9-N1-C2-N3 -48°; N1-C2-N3-H12 174°; N1-C2-C4-C5 63°; C2-C4-C5-C6 -77°, 1.33
5: H9-N1-C2-N3 172°; N1-C2-N3-H12 -49°; N1-C2-C4-C5 -65°; C2-C4-C5-C6 74°, 1.54